Vibrations, calculated (gas phase, harmonic):

CSC[C@@H](Br)[S@@](C)=O, C4H9BrOS2

Harmonic vibrations (cm^-1): 51, 62, 93, 127, 157, 170, 180, 230, 235, 298, 319, 389, 452, 588, 686, 711, 732, 785, 871, 953, 965, 981, 1004, 1064, 1121, 1153, 1159, 1276, 1308, 1334, 1368, 1450, 1457, 1470, 1476, 1485, 3047, 3051, 3069, 3106, 3133, 3145, 3152, 3152, 3167
Zero-point energy: 80.3 kcal/mol
Entropy at 298.15 K (vibrations below 60 cm^-1 counted as 60): 445.7 J/(mol K)
Rotational constants (GHz): 1.393, 0.658, 0.508

CSC[C@@H]([SiH3])Br, C3H9BrSSi

Harmonic vibrations (cm^-1): 43, 95, 107, 168, 184, 210, 218, 297, 315, 514, 638, 693, 711, 737, 790, 889, 936, 946, 971, 975, 994, 1072, 1138, 1163, 1274, 1317, 1360, 1469, 1478, 1493, 2258, 2266, 2273, 3042, 3050, 3093, 3114, 3130, 3147
Zero-point energy: 69.4 kcal/mol
Entropy at 298.15 K (vibrations below 60 cm^-1 counted as 60): 408.2 J/(mol K)
Rotational constants (GHz): 2.430, 0.731, 0.626

CSCCBr, C3H7BrS

Harmonic vibrations (cm^-1): 75, 91, 159, 200, 227, 308, 649, 717, 747, 779, 924, 976, 1013, 1068, 1133, 1219, 1300, 1306, 1361, 1471, 1479, 1486, 1494, 3046, 3063, 3111, 3122, 3135, 3147, 3182
Zero-point energy: 60.0 kcal/mol
Entropy at 298.15 K (vibrations below 60 cm^-1 counted as 60): 363.7 J/(mol K)
Rotational constants (GHz): 9.057, 0.768, 0.737

C[Si](C)(C)[C@@H](Br)CC(=O)O, C6H13BrO2Si

Harmonic vibrations (cm^-1): 34, 40, 60, 98, 109, 145, 151, 158, 173, 178, 192, 214, 248, 288, 319, 451, 517, 570, 618, 639, 682, 689, 705, 707, 743, 768, 789, 862, 866, 882, 902, 954, 1078, 1137, 1152, 1216, 1277, 1291, 1292, 1298, 1328, 1422, 1456, 1458, 1461, 1461, 1468, 1472, 1478, 1821, 3026, 3029, 3030, 3031, 3090, 3108, 3109, 3111, 3111, 3119, 3121, 3126, 3765
Zero-point energy: 114.5 kcal/mol
Entropy at 298.15 K (vibrations below 60 cm^-1 counted as 60): 507.0 J/(mol K)
Rotational constants (GHz): 0.992, 0.568, 0.439

C[Si](C)(C)[C@@H](Br)CC1CCC1, C9H19BrSi

Harmonic vibrations (cm^-1): 32, 41, 70, 83, 114, 142, 144, 154, 158, 164, 179, 196, 212, 248, 274, 300, 401, 432, 553, 615, 633, 682, 701, 705, 737, 761, 767, 784, 804, 864, 865, 877, 890, 912, 938, 964, 983, 1024, 1070, 1108, 1133, 1163, 1197, 1214, 1243, 1258, 1266, 1271, 1288, 1289, 1296, 1297, 1304, 1359, 1398, 1456, 1460, 1461, 1467, 1469, 1473, 1479, 1483, 1490, 1518, 2998, 3026, 3030, 3030, 3041, 3048, 3051, 3066, 3069, 3074, 3106, 3109, 3110, 3111, 3112, 3114, 3120, 3124, 3132
Zero-point energy: 162.7 kcal/mol
Entropy at 298.15 K (vibrations below 60 cm^-1 counted as 60): 528.2 J/(mol K)
Rotational constants (GHz): 0.884, 0.433, 0.341

C[Si](C)(C)[C@@H](Br)Cc1ccc(N)cc1, C11H18BrNSi

Harmonic vibrations (cm^-1): 38, 46, 54, 76, 116, 128, 142, 150, 158, 171, 182, 191, 215, 237, 256, 276, 306, 312, 397, 411, 420, 492, 515, 577, 625, 642, 652, 682, 695, 705, 711, 730, 768, 771, 801, 831, 834, 861, 863, 865, 875, 940, 958, 972, 1033, 1054, 1091, 1128, 1142, 1162, 1199, 1236, 1285, 1289, 1295, 1306, 1309, 1325, 1350, 1363, 1455, 1458, 1460, 1467, 1469, 1471, 1477, 1496, 1559, 1632, 1658, 1675, 3025, 3029, 3030, 3037, 3070, 3092, 3101, 3106, 3111, 3117, 3126, 3131, 3164, 3166, 3180, 3183, 3567, 3670
Zero-point energy: 166.4 kcal/mol
Entropy at 298.15 K (vibrations below 60 cm^-1 counted as 60): 561.9 J/(mol K)
Rotational constants (GHz): 0.858, 0.243, 0.218